## Calculated geometry and vibrations (isolated molecules, Å, at the energy minimum)

### Cl[C@H]1CC[C@H](Cc2ccccc2)C1, C12H15Cl

Vibrational wavenumbers, cm⁻¹: 24, 30, 54, 95, 132, 197, 285, 316, 333, 352, 411, 422, 495, 577, 623, 629, 646, 712, 730, 766, 807, 828, 854, 858, 882, 925, 932, 957, 986, 992, 1000, 1004, 1019, 1050, 1076, 1085, 1109, 1115, 1155, 1174, 1180, 1199, 1216, 1234, 1266, 1283, 1292, 1311, 1317, 1333, 1337, 1349, 1362, 1370, 1391, 1477, 1487, 1489, 1493, 1509, 1533, 1632, 1654, 3019, 3023, 3044, 3054, 3061, 3075, 3107, 3122, 3126, 3130, 3167, 3169, 3185, 3194, 3206
Zero-point energy: 634.2 kJ/mol
Entropy at 298.15 K (vibrations below 60 cm^-1 counted as 60): 454.1 J/(mol K)
Rotational constants (GHz): 1.435, 0.348, 0.326

28
Cl[C@H]1CC[C@H](Cc2ccccc2)C1
H -3.341 1.424 -2.414
H 2.613 0.243 -0.533
H -2.860 1.727 -0.085
C 3.144 -1.292 0.870
H 4.044 -1.567 0.339
H 3.422 -2.746 2.425
H -0.465 -1.362 -1.030
C -1.962 -0.253 -2.181
C -1.002 0.584 -0.137
C -1.963 1.662 -0.697
C -2.310 1.227 -2.133
C 2.796 -1.953 2.041
C 2.335 -0.271 0.378
C 0.834 -0.567 2.223
H -1.527 0.005 0.624
H -0.030 1.850 1.300
C -0.713 -0.345 -1.323
H 0.121 0.051 -1.912
H 1.363 -2.091 3.635
Cl -3.289 -1.220 -1.434
H -0.065 -0.284 2.757
H -1.663 1.736 -2.851
H -1.496 2.647 -0.692
C 1.638 -1.586 2.719
C 0.260 1.167 0.497
H -1.848 -0.651 -3.184
H 0.793 1.761 -0.251
C 1.170 0.103 1.045

### Cl[C@H]1CC[C@H](c2cccs2)C1, C9H11ClS

Vibrational wavenumbers, cm⁻¹: 26, 28, 96, 138, 174, 290, 329, 340, 386, 524, 540, 598, 622, 640, 689, 706, 751, 779, 818, 840, 866, 896, 913, 924, 953, 974, 1013, 1059, 1078, 1089, 1099, 1165, 1186, 1203, 1232, 1260, 1282, 1292, 1311, 1325, 1336, 1346, 1360, 1408, 1479, 1488, 1491, 1509, 1582, 3036, 3045, 3069, 3076, 3118, 3124, 3130, 3131, 3206, 3223, 3255
Zero-point energy: 471.6 kJ/mol
Entropy at 298.15 K (vibrations below 60 cm^-1 counted as 60): 421.7 J/(mol K)
Rotational constants (GHz): 2.290, 0.428, 0.399

22
Cl[C@H]1CC[C@H](c2cccs2)C1
C -2.150 1.063 -0.746
H -0.710 -0.135 -1.869
H 3.887 -2.344 0.068
H -2.738 0.144 -0.695
H 2.992 0.137 0.089
H -0.383 1.041 2.115
H -2.690 1.773 -1.367
C -0.841 0.672 1.200
C 2.842 -2.076 0.049
S 0.296 -2.232 -0.006
H -0.345 1.582 -1.847
C -0.729 0.759 -1.248
Cl -1.423 3.278 0.669
C 2.358 -0.737 0.062
C -1.958 1.556 0.679
H 1.905 -4.065 -0.004
C 0.150 0.581 0.025
H 0.836 1.425 0.093
C 0.994 -0.653 0.036
C 1.833 -2.991 0.011
H -1.268 -0.314 1.405
H -2.860 1.536 1.283

### Cl[C@H]1CC[C@@H](c2cccs2)C1, C9H11ClS

Vibrational wavenumbers, cm⁻¹: 27, 32, 118, 152, 217, 307, 328, 355, 360, 521, 530, 598, 630, 637, 670, 708, 743, 763, 836, 850, 870, 895, 912, 931, 938, 983, 1020, 1052, 1067, 1099, 1101, 1153, 1168, 1225, 1229, 1255, 1276, 1293, 1310, 1327, 1334, 1350, 1362, 1409, 1482, 1488, 1491, 1505, 1580, 3034, 3045, 3063, 3066, 3119, 3124, 3127, 3132, 3203, 3222, 3253
Zero-point energy: 471.8 kJ/mol
Entropy at 298.15 K (vibrations below 60 cm^-1 counted as 60): 416.9 J/(mol K)
Rotational constants (GHz): 1.742, 0.549, 0.467

22
Cl[C@H]1CC[C@@H](c2cccs2)C1
H -3.705 -2.407 0.477
C 1.305 0.112 1.015
H 1.627 0.911 1.684
H 0.964 -0.715 1.632
H -4.436 0.078 0.917
Cl 2.399 -2.058 -0.247
C 2.283 0.502 -1.153
C -3.430 -0.234 0.681
C 2.481 -0.296 0.127
C -2.322 0.651 0.567
H 3.450 -0.151 0.595
S -1.407 -1.684 0.105
H -2.383 1.720 0.709
H 2.599 1.531 -0.959
H 0.495 -0.536 -1.749
C 0.196 0.634 0.056
C -3.077 -1.532 0.456
H 2.865 0.114 -1.986
H 0.403 1.196 -2.056
C 0.775 0.444 -1.362
C -1.151 0.016 0.258
H 0.068 1.703 0.232

### Cl[C@H]1CC[C@@H](c2ccncc2)C1, C10H12ClN

Vibrational wavenumbers, cm⁻¹: 40, 45, 107, 163, 228, 296, 306, 354, 360, 386, 533, 559, 612, 646, 677, 715, 762, 788, 831, 869, 891, 927, 937, 939, 981, 985, 1006, 1009, 1022, 1064, 1093, 1101, 1109, 1167, 1173, 1223, 1239, 1246, 1268, 1278, 1294, 1312, 1334, 1339, 1350, 1358, 1396, 1449, 1483, 1491, 1504, 1532, 1609, 1648, 3036, 3049, 3067, 3068, 3120, 3126, 3129, 3134, 3168, 3170, 3185, 3188
Zero-point energy: 529.2 kJ/mol
Entropy at 298.15 K (vibrations below 60 cm^-1 counted as 60): 420.5 J/(mol K)
Rotational constants (GHz): 1.772, 0.482, 0.418

24
Cl[C@H]1CC[C@@H](c2ccncc2)C1
H -2.069 -1.412 -2.556
H 0.141 -1.172 -1.469
C -0.719 -1.313 -0.813
C 1.120 -0.326 2.103
C -1.980 0.550 -1.597
Cl -0.868 1.110 -2.903
H 2.752 -0.308 3.501
C 2.424 -0.050 2.502
C -1.999 -0.970 -1.565
H -1.248 -0.683 1.171
H -2.871 -1.283 -0.984
H 3.678 1.328 -0.144
C 1.657 0.624 -0.006
H 0.433 -0.800 2.792
H -0.807 1.838 -0.291
H -2.277 1.206 0.428
N 3.333 0.532 1.719
H 1.405 0.918 -1.017
H -0.693 -2.336 -0.443
C -1.440 0.957 -0.224
H -2.938 1.000 -1.836
C 2.934 0.857 0.484
C 0.711 0.014 0.818
C -0.680 -0.280 0.331